# Reaction energies (calculated, isolated molecules, 298.15 K, ±3 kJ/mol)

reaction: reaction enthalpy (kJ/mol)
CC(C)c1ncc(O)cn1 + ClCl → CC(CCl)c1ncc(O)cn1 + Cl: -122
CC(C)c1ncc(O)cn1 + ClCl → CC(C)c1ncc(O)c(Cl)n1 + Cl: -139
CC(C)c1ncc(O)cn1 + O[N+](=O)[O-] → CC(C)c1ncc(O)c([N+](=O)[O-])n1 + O: -132
CC(C)c1ncc(O)cn1 + C → CC + CCc1ncc(O)cn1: 17
CC(C)c1ncc(S(C)(=O)=O)cn1 + O[N+](=O)[O-] → CC(C)c1ncc(S(C)(=O)=O)c([N+](=O)[O-])n1 + O: -96
CC(C)c1ncc(S(C)(=O)=O)cn1 + ClCl → CC(CCl)c1ncc(S(C)(=O)=O)cn1 + Cl: -121
CC(C)c1ncc(S(C)(=O)=O)cn1 + C → CC + CCc1ncc(S(C)(=O)=O)cn1: 17
CC(C)c1ncc(S(C)(=O)=O)cn1 + ClCl → CC(C)c1ncc(S(C)(=O)=O)c(Cl)n1 + Cl: -119
CCc1cnc(-c2ccccc2)nc1 + ClCl → ClCCc1cnc(-c2ccccc2)nc1 + Cl: -117
CCc1cnc(-c2ccccc2)nc1 + ClCl → CCc1cnc(-c2cccc(Cl)c2)nc1 + Cl: -124
CCc1cnc(-c2ccccc2)nc1 + ClCl → CC(Cl)c1cnc(-c2ccccc2)nc1 + Cl: -121
CCc1cnc(-c2ccccc2)nc1 + O[N+](=O)[O-] → CCc1cnc(-c2ccccc2)nc1[N+](=O)[O-] + O: -113
CCc1cnc(C#N)nc1 + ClCl → N#Cc1ncc(CCCl)cn1 + Cl: -116
CCc1cnc(C#N)nc1 + ClCl → CCc1cnc(C#N)nc1Cl + Cl: -127
CCc1cnc(C#N)nc1 + C → CC + Cc1cnc(C#N)nc1: 11
CCc1cnc(C#N)nc1 + O[N+](=O)[O-] → CCc1cnc(C#N)nc1[N+](=O)[O-] + O: -99